Calculated positions (Å), relaxed molecules. Atoms in no particular order

atom x y z
H1 -2.206 -0.749 2.480
H2 -2.601 -1.083 -1.133
C3 1.645 -0.322 -1.754
C4 -1.282 -0.676 0.512
C5 -0.236 0.298 1.002
H6 -2.918 0.451 1.397
H7 0.279 1.397 -1.733
H8 2.562 1.531 -2.570
C9 2.419 0.959 -1.666
C10 -1.757 -0.427 -0.919
H11 -3.262 -1.266 1.162
C12 1.017 0.894 -1.122
H13 0.135 -2.230 -0.038
H14 -1.481 -2.826 0.365
F15 2.855 1.339 1.306
C16 -0.715 -2.095 0.630
H17 -0.279 0.472 2.071
F18 1.788 3.041 0.528
C19 -2.490 -0.550 1.446
H20 3.239 0.999 -0.969
H21 -0.978 -0.632 -1.648
H22 -0.385 -2.301 1.648
C23 1.624 1.861 1.142
H24 1.942 -1.119 -1.088
H25 1.276 -0.641 -2.717
C26 0.731 0.948 0.343
H27 -2.090 0.604 -1.046
F28 1.164 2.124 2.369

Bonds of each atom but hydrogen, with their lengths:
C3: C9 1.499, C12 1.507, H24 1.080, H25 1.079
C4: C5 1.511, C10 1.528, C16 1.533, C19 1.532
C5: C4 1.511, H17 1.084, C26 1.339
C9: C3 1.499, H8 1.079, C12 1.505, H20 1.077
C10: H2 1.090, C4 1.528, H21 1.086, H27 1.091
C12: C3 1.507, H7 1.082, C9 1.505, C26 1.494
F15: C23 1.347
C16: C4 1.533, H13 1.089, H14 1.091, H22 1.090
F18: C23 1.340
C19: H1 1.091, C4 1.532, H6 1.090, H11 1.091
C23: F15 1.347, F18 1.340, C26 1.506, F28 1.337
C26: C5 1.339, C12 1.494, C23 1.506
F28: C23 1.337

Double bond: C5=C26

C5=C26 E: C4 and C23 on opposite sides

SMILES: CC(C)(C)/C=C(\C1CC1)C(F)(F)F

Atoms in the order of the SMILES: C10, C4, C19, C16, C5, C26, C12, C9, C3, C23, F28, F18, F15

---

atom x y z
H1 -3.296 0.421 -1.269
O2 2.819 -0.294 -0.955
C3 -2.563 -0.173 -0.709
H4 -4.884 -0.267 0.495
C5 3.191 -0.722 1.201
H6 1.213 1.775 -1.122
C7 0.679 1.690 -0.174
C8 4.065 -0.830 -0.843
C9 4.348 -1.111 0.450
H10 5.261 -1.539 0.823
C11 -0.128 -0.575 -0.286
H12 0.641 0.292 1.473
H13 -0.952 0.289 -2.023
O14 -2.827 -0.091 0.674
C15 -1.161 0.335 -0.949
C16 0.922 0.296 0.416
H17 3.040 -0.801 2.263
H18 -2.629 -1.214 -1.044
H19 4.610 -0.941 -1.761
H20 -4.172 -0.623 2.083
O21 -0.140 -1.778 -0.314
H22 -1.131 2.522 -1.097
H23 -4.004 -1.790 0.752
C24 -4.037 -0.728 1.011
C25 -0.835 1.729 -0.413
H26 1.028 2.483 0.484
C27 2.297 -0.235 0.304
H28 -1.358 1.879 0.531

Bonds of each atom but hydrogen, with their lengths:
O2: C8 1.361, C27 1.364
C3: H1 1.097, O14 1.410, C15 1.510, H18 1.096
C5: C9 1.433, H17 1.076, C27 1.357
C7: H6 1.091, C16 1.533, C25 1.533, H26 1.088
C8: O2 1.361, C9 1.353, H19 1.073
C9: C5 1.433, C8 1.353, H10 1.075
C11: C15 1.528, C16 1.534, O21 1.203
O14: C3 1.410, C24 1.408
C15: C3 1.510, C11 1.528, H13 1.095, C25 1.529
C16: C7 1.533, C11 1.534, H12 1.094, C27 1.478
O21: C11 1.203
C24: H4 1.094, O14 1.408, H20 1.086, H23 1.094
C25: C7 1.533, C15 1.529, H22 1.088, H28 1.090
C27: O2 1.364, C5 1.357, C16 1.478

Double bond: C11=O21
Aromatic bonds: O2:C8, O2:C27, C5:C9, C5:C27, C8:C9

C16 [C@H]: H12, C27, C11 anticlockwise seen from C7

SMILES: COC[C@H]1CC[C@H](c2ccco2)C1=O

Atoms in the order of the SMILES: C24, O14, C3, C15, C25, C7, C16, C27, C5, C9, C8, O2, C11, O21

---

atom x y z
C1 0.023 -2.955 -1.873
H2 -1.584 -1.120 0.342
N3 0.884 1.936 0.447
H4 -0.748 -3.489 0.105
H5 -0.826 3.116 2.290
O6 1.045 -2.959 -0.878
O7 -0.806 3.424 1.382
H8 1.357 -0.527 -0.298
C9 0.009 1.009 0.464
H10 1.244 3.579 1.617
H11 0.582 3.916 0.016
C12 0.504 3.259 0.881
H13 -0.205 -3.923 -2.300
C14 -0.290 -2.687 -0.462
H15 0.058 -2.116 -2.556
H16 -1.016 1.191 0.794
C17 -0.572 -1.315 0.007
C18 0.341 -0.337 0.022

Bonds of each atom but hydrogen, with their lengths:
C1: O6 1.426, H13 1.082, C14 1.470, H15 1.082
N3: C9 1.275, C12 1.443
O6: C1 1.426, C14 1.425
O7: H5 0.959, C12 1.412
C9: N3 1.275, H16 1.092, C18 1.455
C12: N3 1.443, O7 1.412, H10 1.092, H11 1.089
C14: C1 1.470, H4 1.084, O6 1.425, C17 1.477
C17: H2 1.084, C14 1.477, C18 1.338
C18: H8 1.082, C9 1.455, C17 1.338

Double bonds: N3=C9, C17=C18

N3=C9 E: C12 and C18 on opposite sides
C18=C17 E: C9 and C14 on opposite sides

SMILES: OC/N=C/C=C/[C@H]1CO1

Atoms in the order of the SMILES: O7, C12, N3, C9, C18, C17, C14, C1, O6